Conformers, computed (gas phase, atoms numbered as in the SMILES, hydrogens last, ±0.4 kJ/mol)

CN(c1ccccc1)[C@H]1CCC[C@@]2(C)NCCCC[C@H]12:

conformer: shape, relative energy (kJ/mol)
- 1: C1-N2-C3-C4 -7°; C1-N2-C9-C10 -75°; N2 on C9 equatorial; C14 on C13 axial; N15 on C13 equatorial; C19 on C20 equatorial, 0.00
- 2: C1-N2-C3-C4 -9°; C1-N2-C9-C10 -81°; N2 on C9 equatorial; C14 on C13 axial; N15 on C13 equatorial; C19 on C20 equatorial, 0.99
- 3: C1-N2-C3-C4 170°; C1-N2-C9-C10 -77°; N2 on C9 equatorial; C14 on C13 axial; N15 on C13 equatorial; C19 on C20 equatorial, 3.15
- 4: C1-N2-C3-C4 6°; C1-N2-C9-C10 -54°; N2 on C9 equatorial; C14 on C13 axial; N15 on C13 equatorial; C19 on C20 equatorial, 3.68
- 5: C1-N2-C3-C4 -174°; C1-N2-C9-C10 -61°; N2 on C9 equatorial; C14 on C13 axial; N15 on C13 equatorial; C19 on C20 equatorial, 5.06

CP(C)[C@H]1C[C@H](S(N)(=O)=O)CS1:

- 1: C1-P2-C4-C5 78°; C5-C6-S7-N8 179°; C6-S7-N8-H23 -113°, 0.00
- 2: C1-P2-C4-C5 79°; C5-C6-S7-N8 65°; C6-S7-N8-H23 112°, 0.65
- 3: C1-P2-C4-C5 -71°; C5-C6-S7-N8 64°; C6-S7-N8-H23 116°, 3.95
- 4: C1-P2-C4-C5 -172°; C5-C6-S7-N8 -60°; C6-S7-N8-H23 -118°, 4.08
- 5: C1-P2-C4-C5 -172°; C5-C6-S7-N8 180°; C6-S7-N8-H23 -116°, 4.18